Calculated positions (Å), a relaxed molecule. Atoms in no particular order

{"atoms": ["C", "C", "C", "H", "H", "C", "H", "O", "H", "H", "H", "C", "H", "H", "H", "H", "N", "C", "H", "H", "C", "H"],
 "positions": [[-0.101, 3.072, 2.053], [-0.687, -0.705, -0.331], [-0.774, -1.958, -1.148], [1.383, -0.652, -2.053], [1.046, 2.042, 0.14], [-0.324, -3.184, -0.354], [2.327, 0.333, -0.943], [-1.475, 1.137, 1.767], [0.63, 2.849, 2.83], [-0.89, -3.269, 0.573], [-0.467, -4.1, -0.925], [-0.518, 1.781, 1.384], [0.342, 3.78, 1.355], [-0.975, 3.515, 2.52], [-1.814, -2.096, -1.45], [-1.424, -0.579, 0.447], [0.294, 1.41, 0.347], [0.245, 0.249, -0.462], [-0.197, -1.883, -2.068], [0.73, -3.104, -0.091], [1.367, 0.253, -1.458], [1.28, 1.106, -2.134]]}

SMILES: CC/C=C(\C)NC(C)=O